Relaxed molecules, calculated positions (Å). Atoms in the order of the SMILES, hydrogens last

20
C8H10N2
N -3.162 0.941 -0.698
C -2.229 0.132 -0.371
N -2.012 -1.002 -1.120
C -1.342 0.247 0.853
C 0.124 0.114 0.528
C 0.746 1.058 -0.292
C 2.091 0.937 -0.615
C 2.835 -0.133 -0.124
C 2.225 -1.078 0.691
C 0.875 -0.953 1.013
H -3.238 1.682 -0.010
H -2.478 -0.997 -2.012
H -1.069 -1.352 -1.138
H -1.631 -0.536 1.556
H -1.540 1.208 1.324
H 0.167 1.886 -0.682
H 2.561 1.675 -1.251
H 3.881 -0.227 -0.377
H 2.794 -1.910 1.077
H 0.402 -1.691 1.648

Bonds of each atom but hydrogen, with their lengths:
N1: C2 1.277, H11 1.014
C2: N1 1.277, N3 1.376, C4 1.516
N3: C2 1.376, H12 1.006, H13 1.006
C4: C2 1.516, C5 1.507, H14 1.091, H15 1.088
C5: C4 1.507, C6 1.397, C10 1.392
C6: C5 1.397, C7 1.389, H16 1.083
C7: C6 1.389, C8 1.393, H17 1.082
C8: C7 1.393, C9 1.389, H18 1.080
C9: C8 1.389, C10 1.393, H19 1.079
C10: C5 1.392, C9 1.393, H20 1.082

Double bond: N1=C2
Aromatic bonds: C5:C6, C5:C10, C6:C7, C7:C8, C8:C9, C9:C10

SMILES: N=C(N)Cc1ccccc1

15
C5H6O3S
O 0.163 -2.336 -2.416
C 0.377 -1.164 -2.610
C 0.397 -0.147 -1.516
O 0.675 1.076 -1.955
C 0.153 -0.472 -0.225
C 0.197 0.552 0.800
O 0.442 1.731 0.532
C -0.093 0.160 2.224
S -1.878 -0.093 2.437
H 0.571 -0.755 -3.613
H 0.661 1.658 -1.158
H -0.076 -1.498 0.014
H 0.273 0.926 2.899
H 0.364 -0.799 2.464
H -2.227 1.161 2.123

Bonds of each atom but hydrogen, with their lengths:
O1: C2 1.207
C2: O1 1.207, C3 1.494, H10 1.100
C3: C2 1.494, O4 1.329, C5 1.353
O4: C3 1.329, H11 0.987
C5: C3 1.353, C6 1.450, H12 1.078
C6: C5 1.450, O7 1.234, C8 1.505
O7: C6 1.234
C8: C6 1.505, S9 1.815, H13 1.085, H14 1.089
S9: C8 1.815, H15 1.339

Double bonds: O1=C2, C3=C5, C6=O7

SMILES: O=C/C(O)=C/C(=O)CS